## Calculated bond dissociation enthalpies (gas phase, 298.15 K, from a machine-learned potential, ±2 kJ/mol)

### CC(C)CN=CCCO

bond: radicals formed | bond dissociation enthalpy (kJ/mol)
- C-C: methyl radical, [CH3] + C[CH]CN=CCCO | 376
- C-C: isopropyl radical, C[CH]C + [CH2]N=CCCO | 326
- C-N: [CH2]C(C)C + [N]=CCCO | 326
- C-C: [CH]=NCC(C)C + [CH2]CO | 392
- C-C: [CH2]C=NCC(C)C + [CH2]O | 330
- C-O: [CH2]CC=NCC(C)C + hydroxyl radical, [OH] | 410
- C-H: [CH2]C(C)CN=CCCO + hydrogen atom, [H] | 428
- C-H: C[C](C)CN=CCCO + hydrogen atom, [H] | 409
- C-H: CC(C)[CH]N=CCCO + hydrogen atom, [H] | 367
- C-H: CC(C)CN=[C]CCO + hydrogen atom, [H] | 407
- C-H: CC(C)CN=C[CH]CO + hydrogen atom, [H] | 373
- C-H: CC(C)CN=CC[CH]O + hydrogen atom, [H] | 396
- O-H: CC(C)CN=CCC[O] + hydrogen atom, [H] | 455

### CC(=N)c1ccccc1

- C-C: methyl radical, [CH3] + N=[C]c1ccccc1 | 372
- C-C: C[C]=N + phenyl radical, [c]1ccccc1 | 427
- C-H: [CH2]C(=N)c1ccccc1 + hydrogen atom, [H] | 391
- N-H: CC(=[N])c1ccccc1 + hydrogen atom, [H] | 383
- C-H: CC(=N)c1[c]cccc1 + hydrogen atom, [H] | 467
- C-H: CC(=N)c1c[c]ccc1 + hydrogen atom, [H] | 471
- C-H: CC(=N)c1cc[c]cc1 + hydrogen atom, [H] | 472

### NS(=O)(=O)CC1CCC1

- N-S: amino radical, [NH2] + O=[S](=O)CC1CCC1 | 325
- C-S: N[S](=O)=O + [CH2]C1CCC1 | 313
- C-C: [CH2]S(N)(=O)=O + [CH]1CCC1 | 393
- N-H: [NH]S(=O)(=O)CC1CCC1 + hydrogen atom, [H] | 443
- C-H: NS(=O)(=O)[CH]C1CCC1 + hydrogen atom, [H] | 419
- C-H: NS(=O)(=O)C[C]1CCC1 + hydrogen atom, [H] | 407
- C-H: NS(=O)(=O)CC1[CH]CC1 + hydrogen atom, [H] | 421
- C-H: NS(=O)(=O)CC1C[CH]C1 + hydrogen atom, [H] | 420